Electron affinities of radicals (computed, gas phase, 298.15 K, machine-learned potential, ±0.03 eV):

radical: anion | electron affinity (eV)
O=C[C]1CCC(O)CC1: O=C[C-]1CCC(O)CC1 | 1.758
[O]C1CCC(C=O)CC1: O=CC1CCC([O-])CC1 | 2.192
[CH2]C(=O)Nc1cccc2cc(C(=O)OC)[nH]c12: [CH2-]C(=O)Nc1cccc2cc(C(=O)OC)[nH]c12 | 2.429
COC(=O)c1cc2cccc([N]C(C)=O)c2[nH]1: COC(=O)c1cc2cccc([N-]C(C)=O)c2[nH]1 | 2.936
COC(=O)C1=Cc2cccc(NC(C)=O)c2[N]1: COC(=O)c1cc2cccc(NC(C)=O)c2[n-]1 | 3.059